**Calculated isomers (isolated molecules, 298.15 K, ±0.2 kcal/mol)**

**C7H8F2O4**

isomer	enthalpy above the lowest of these (kcal/mol)
COC(=O)[C@H]1COC(=O)[C@H]1C(F)F	2.5
COC(=O)[C@H]1COC(=O)[C@@H]1C(F)F	0.0

**C8H10N2O2**

isomer	enthalpy above the lowest of these (kcal/mol)
C#CC[C@H]1C(=O)NC(=O)[C@H]1CN	1.7
C#CC[C@H]1C(=O)NC(=O)[C@@H]1CN	0.0